Computed forces (±0.9 kJ/mol/Å), one bond to hydrogen stretched or pressed. Atoms in the order of the SMILES, hydrogens last

molecule                  bond    relaxed length (Å)  length (Å)  force on H, away from its neighbour (kJ/mol/Å)  energy above the relaxed shape (kJ/mol)
CC[C@@H]1N[C@H]1C(N)=O    C1–H10  1.090               1.417       -427.9                                          95.0
OCCC/N=C\C(F)(F)F         C4–H17  1.090               1.417       -432.3                                          95.6
C/C=C\NC(C)=O             C3–H12  1.079               1.187       -278.3                                          16.8
CC/C=C\[C@@H]1C[C@@H]1Br  C2–H12  1.093               0.963       600.6                                           34.5